Calculated conformers of COC(=O)[C@@H]1CNN[C@@H]1OCC(=O)c1cccnc1 (isolated molecules, atoms numbered as in the SMILES, hydrogens last, ±0.1 kcal/mol):

conformer: shape | relative energy (kcal/mol)
- 1: C1-O2-C3-O4 0°; O2-C3-C5-C6 -4°; N8-C9-O10-C11 76°; C9-O10-C11-C12 -173°; O10-C11-C12-O13 142° | 0.00
- 2: C1-O2-C3-O4 0°; O2-C3-C5-C6 -28°; N8-C9-O10-C11 125°; C9-O10-C11-C12 -72°; O10-C11-C12-O13 3° | 1.69
- 3: C1-O2-C3-O4 -1°; O2-C3-C5-C6 179°; N8-C9-O10-C11 69°; C9-O10-C11-C12 63°; O10-C11-C12-O13 -128° | 1.96
- 4: C1-O2-C3-O4 1°; O2-C3-C5-C6 172°; N8-C9-O10-C11 119°; C9-O10-C11-C12 -70°; O10-C11-C12-O13 135° | 2.98
- 5: C1-O2-C3-O4 5°; O2-C3-C5-C6 -168°; N8-C9-O10-C11 80°; C9-O10-C11-C12 77°; O10-C11-C12-O13 -3° | 3.50